# Enthalpies of isomers (computed, isolated molecules, 298.15 K)

## C13H18Si (±3 kJ/mol)

{"isomer": "C#CCc1cccc(C[Si](C)(C)C)c1", "enthalpy_above_the_lowest_of_these_kj_per_mol": 63}
{"isomer": "C=C(/C=C/c1ccccc1)[Si](C)(C)C", "enthalpy_above_the_lowest_of_these_kj_per_mol": 0}

## C9H17BO2 (±0.9 kJ/mol)

{"isomer": "C=C(C)[C@@H]1CC[C@H](B(O)O)CC1", "enthalpy_above_the_lowest_of_these_kj_per_mol": 1}
{"isomer": "C=C(C)[C@@H]1CC[C@@H](B(O)O)CC1", "enthalpy_above_the_lowest_of_these_kj_per_mol": 0}

## C5H7NO (±1.4 kJ/mol)

{"isomer": "C/N=C/C=C/C=O", "enthalpy_above_the_lowest_of_these_kj_per_mol": 0}
{"isomer": "C#CCC(=O)NC", "enthalpy_above_the_lowest_of_these_kj_per_mol": 4}

## C12H17N3O4S2 (±4 kJ/mol)

{"isomer": "CC(=O)C[C@H](CS(C)(=O)=O)[C@@]1(C)O[C@H]1/N=N/c1nccs1", "enthalpy_above_the_lowest_of_these_kj_per_mol": 253}
{"isomer": "CCO[C@]1(C(=O)Nc2ccncc2)CSC[C@H]1S(N)(=O)=O", "enthalpy_above_the_lowest_of_these_kj_per_mol": 0}
{"isomer": "COC(=O)/C(=N/O)Oc1nsc([C@H](C)[C@H]2CCCSC2)n1", "enthalpy_above_the_lowest_of_these_kj_per_mol": 153}
{"isomer": "NS(=O)(=O)c1ncncc1S[C@H]1CO[C@H]2CCOCC[C@@H]21", "enthalpy_above_the_lowest_of_these_kj_per_mol": 134}